**Bonds broken and formed (calculated, gas phase, 298.15 K, bond dissociation enthalpies in kcal/mol, machine-learned potential, ±0.5 kcal/mol)**

CSCOC(=O)C(C)O + F -> CF + CSCOC(=O)CO: ΔH 17.8 kcal/mol
  broken: C-C in CSCOC(=O)C(C)O 76.4, F-H in F 136.3
  formed: C-F in CF 110.3, C-H in CSCOC(=O)CO 84.6

CSCOC(=O)C(O)O + Cl -> CSCOC(=O)C(O)Cl + O: ΔH -0.1 kcal/mol
  broken: C-O in CSCOC(=O)C(O)O 84.7, Cl-H in Cl 103.0
  formed: C-Cl in CSCOC(=O)C(O)Cl 69.2, O-H in O 118.6

N#CCOC(=O)C(O)F + O -> N#CCOC(=O)O + OCF: ΔH -2.0 kcal/mol
  broken: C-C in N#CCOC(=O)C(O)F 90.9, O-H in O 118.6
  formed: C-O in N#CCOC(=O)O 113.0, C-H in OCF 98.5

N#CCOC(=O)C(O)O + [H][H] -> OCO + N#CCOC=O: ΔH -3.2 kcal/mol
  broken: C-C in N#CCOC(=O)C(O)O 91.6, H-H in [H][H] 104.1
  formed: C-H in OCO 98.3, C-H in N#CCOC=O 100.6